Vibrations (computed, isolated molecules, harmonic)

**CC(=O)N(B(O)O)[C@@]1(P(C)C)NCC[C@@]2(S(C)(=O)=O)CNCN[C@@H]21, C12H26BN4O5PS**

Frequencies (harmonic, cm-1): 35, 45, 49, 63, 83, 87, 99, 102, 132, 147, 166, 172, 202, 216, 226, 231, 236, 243, 251, 259, 264, 279, 289, 293, 309, 312, 326, 335, 345, 358, 399, 403, 410, 434, 472, 483, 500, 531, 543, 559, 574, 599, 610, 642, 647, 659, 683, 696, 724, 738, 747, 790, 810, 819, 836, 866, 886, 895, 908, 919, 925, 930, 966, 971, 977, 987, 993, 1008, 1013, 1018, 1042, 1053, 1065, 1072, 1091, 1110, 1133, 1147, 1154, 1158, 1178, 1194, 1205, 1218, 1256, 1282, 1308, 1318, 1320, 1330, 1333, 1346, 1352, 1356, 1366, 1379, 1387, 1393, 1407, 1411, 1413, 1446, 1450, 1456, 1462, 1470, 1481, 1482, 1484, 1485, 1491, 1495, 1501, 1508, 1517, 1529, 1540, 1711, 2933, 3028, 3033, 3034, 3041, 3056, 3060, 3075, 3076, 3092, 3093, 3108, 3114, 3116, 3124, 3139, 3157, 3161, 3166, 3169, 3189, 3363, 3450, 3538, 3544, 3861
Zero-point energy: 11.328 eV
Entropy at 298.15 K (vibrations below 60 cm^-1 counted as 60): 689.9 J/(mol K)
Rotational constants (GHz): 0.338, 0.186, 0.175

**CC(=O)N(B(O)O)[C@@]1(P(C)C)NCC[C@@]2(S(C)(=O)=O)CNCN[C@H]21, C12H26BN4O5PS**

Frequencies (harmonic, cm-1): 42, 47, 50, 67, 86, 96, 118, 133, 145, 161, 171, 176, 188, 194, 208, 209, 225, 225, 238, 241, 247, 259, 271, 289, 294, 301, 326, 340, 348, 368, 384, 398, 428, 430, 471, 490, 496, 519, 535, 548, 579, 586, 599, 637, 665, 677, 686, 696, 733, 756, 773, 805, 814, 833, 838, 858, 870, 891, 914, 919, 930, 955, 965, 968, 973, 982, 1006, 1008, 1034, 1037, 1045, 1060, 1072, 1087, 1119, 1122, 1136, 1154, 1171, 1176, 1191, 1198, 1215, 1246, 1266, 1276, 1294, 1307, 1320, 1335, 1339, 1349, 1351, 1375, 1378, 1392, 1393, 1397, 1404, 1407, 1435, 1453, 1455, 1463, 1466, 1472, 1474, 1482, 1484, 1495, 1496, 1498, 1499, 1512, 1522, 1532, 1537, 1720, 2991, 2997, 3036, 3037, 3041, 3062, 3063, 3066, 3070, 3075, 3079, 3117, 3118, 3122, 3132, 3134, 3138, 3139, 3146, 3160, 3165, 3187, 3458, 3489, 3516, 3855
Zero-point energy: 11.327 eV
Entropy at 298.15 K (vibrations below 60 cm^-1 counted as 60): 689.4 J/(mol K)
Rotational constants (GHz): 0.358, 0.176, 0.166

**CC(=O)N(B(O)O)[C@@]1(P(C)C)NCC[C@]2(S(C)(=O)=O)CNCN[C@H]21, C12H26BN4O5PS**

Frequencies (harmonic, cm-1): 15, 42, 55, 72, 81, 101, 117, 122, 153, 171, 173, 189, 201, 216, 218, 229, 238, 245, 250, 254, 269, 278, 285, 297, 305, 322, 336, 351, 358, 360, 389, 400, 435, 447, 462, 484, 503, 512, 524, 550, 562, 577, 594, 610, 625, 636, 661, 674, 709, 719, 725, 781, 795, 822, 832, 846, 866, 892, 898, 925, 932, 945, 954, 959, 986, 990, 998, 1026, 1032, 1043, 1058, 1064, 1073, 1087, 1108, 1113, 1133, 1155, 1163, 1170, 1183, 1194, 1196, 1217, 1266, 1281, 1300, 1302, 1316, 1320, 1326, 1331, 1344, 1346, 1385, 1386, 1402, 1404, 1406, 1417, 1425, 1437, 1457, 1461, 1468, 1471, 1476, 1479, 1484, 1485, 1487, 1492, 1495, 1504, 1509, 1526, 1531, 1705, 2861, 2868, 2925, 3011, 3016, 3021, 3060, 3065, 3069, 3085, 3093, 3099, 3103, 3112, 3114, 3118, 3149, 3154, 3179, 3181, 3215, 3504, 3516, 3537, 3548, 3869
Zero-point energy: 11.309 eV
Entropy at 298.15 K (vibrations below 60 cm^-1 counted as 60): 681.8 J/(mol K)
Rotational constants (GHz): 0.297, 0.221, 0.194

**CC(=O)N(B(O)O)[C@@H]1C[C@@H]2CCO[C@@]21N, C8H15BN2O4**

Frequencies (harmonic, cm-1): 30, 58, 69, 110, 148, 181, 193, 220, 243, 263, 281, 323, 347, 356, 390, 415, 427, 482, 501, 546, 564, 592, 608, 630, 646, 652, 681, 724, 815, 854, 880, 890, 910, 939, 974, 986, 1003, 1022, 1036, 1039, 1054, 1067, 1089, 1114, 1124, 1169, 1175, 1201, 1231, 1242, 1258, 1275, 1304, 1324, 1327, 1343, 1361, 1384, 1393, 1411, 1427, 1450, 1480, 1487, 1490, 1492, 1532, 1646, 1744, 3009, 3058, 3058, 3073, 3073, 3108, 3115, 3118, 3134, 3152, 3178, 3502, 3592, 3869, 3901
Zero-point energy: 6.792 eV
Entropy at 298.15 K (vibrations below 60 cm^-1 counted as 60): 493.6 J/(mol K)
Rotational constants (GHz): 0.885, 0.545, 0.445

**CC(=O)N(B(O)O)[C@@H]1C[C@H]2CCO[C@@]21N, C8H15BN2O4**

Frequencies (harmonic, cm-1): 21, 68, 88, 104, 141, 169, 203, 214, 235, 256, 267, 301, 332, 359, 375, 424, 463, 520, 538, 558, 582, 613, 622, 631, 679, 722, 741, 775, 835, 853, 862, 874, 901, 922, 951, 970, 1003, 1026, 1037, 1043, 1053, 1068, 1100, 1136, 1163, 1173, 1189, 1207, 1224, 1230, 1248, 1266, 1290, 1292, 1301, 1336, 1371, 1384, 1410, 1437, 1441, 1462, 1479, 1490, 1492, 1497, 1517, 1646, 1731, 3022, 3076, 3078, 3093, 3093, 3107, 3138, 3159, 3159, 3174, 3177, 3504, 3508, 3597, 3869
Zero-point energy: 6.798 eV
Entropy at 298.15 K (vibrations below 60 cm^-1 counted as 60): 491.5 J/(mol K)
Rotational constants (GHz): 1.029, 0.473, 0.376

**CC(=O)N(B(O)O)[C@@H]1C[C@H]2CCO[C@]21N, C8H15BN2O4**

Frequencies (harmonic, cm-1): 34, 54, 75, 87, 157, 177, 189, 205, 232, 252, 280, 330, 363, 369, 400, 416, 440, 490, 546, 565, 589, 612, 619, 658, 682, 697, 716, 815, 852, 874, 891, 930, 954, 972, 977, 994, 1010, 1030, 1046, 1055, 1065, 1087, 1096, 1127, 1159, 1183, 1193, 1233, 1251, 1259, 1272, 1291, 1307, 1320, 1330, 1346, 1361, 1379, 1387, 1410, 1452, 1455, 1481, 1486, 1494, 1495, 1533, 1651, 1737, 3024, 3063, 3070, 3072, 3106, 3116, 3124, 3131, 3138, 3149, 3173, 3375, 3483, 3567, 3862
Zero-point energy: 6.815 eV
Entropy at 298.15 K (vibrations below 60 cm^-1 counted as 60): 492.7 J/(mol K)
Rotational constants (GHz): 1.030, 0.461, 0.386